**Conformers (computed, gas phase, atoms numbered as in the SMILES, hydrogens last, ±0.4 kJ/mol)**

c1coc(-c2nccc([C@@H]3CO3)n2)c1:

conformer	shape	ΔE (kJ/mol)
1	O3-C4-C5-N6 -178°; C8-C9-C10-C11 55°	0.0
2	O3-C4-C5-N6 0°; C8-C9-C10-C11 53°	0.6

CN(C)[C@@H](O)OB(O)c1ccc2n[nH]nc2c1:

conformer	shape	ΔE (kJ/mol)
1	C1-N2-C4-O5 -58°; N2-C4-O5-H25 96°; N2-C4-O6-B7 52°; C4-O6-B7-O8 -13°; O6-B7-O8-H26 -9°; hydrogen bond O8-H···N2 1.91 Å	0.0
2	C1-N2-C4-O5 166°; N2-C4-O5-H25 -42°; N2-C4-O6-B7 -172°; C4-O6-B7-O8 11°; O6-B7-O8-H26 11°; hydrogen bond O8-H···O5 1.96 Å	4.3
3	C1-N2-C4-O5 -172°; N2-C4-O5-H25 48°; N2-C4-O6-B7 -176°; C4-O6-B7-O8 13°; O6-B7-O8-H26 10°; hydrogen bond O8-H···O5 2.01 Å	4.5
4	C1-N2-C4-O5 -64°; N2-C4-O5-H25 -49°; N2-C4-O6-B7 151°; C4-O6-B7-O8 -3°; O6-B7-O8-H26 -178°	15.1
5	C1-N2-C4-O5 -59°; N2-C4-O5-H25 77°; N2-C4-O6-B7 97°; C4-O6-B7-O8 170°; O6-B7-O8-H26 -2°	17.4

C=CC/C(=N/O)[N+](=O)[O-]:

conformer	shape	ΔE (kJ/mol)
1	C1-C2-C3-C4 116°; C2-C3-C4-N5 122°; C4-N5-O6-H15 -179°; C3-C4-N7-O8 -73°	0.0
2	C1-C2-C3-C4 -11°; C2-C3-C4-N5 113°; C4-N5-O6-H15 -178°; C3-C4-N7-O8 116°	2.6
3	C1-C2-C3-C4 -118°; C2-C3-C4-N5 120°; C4-N5-O6-H15 -179°; C3-C4-N7-O8 -76°	3.5

CC(=O)Nc1cc(N(C)C)[nH]n1:

conformer	shape	ΔE (kJ/mol)
1	C1-C2-N4-C5 179°; C2-N4-C5-C6 0°; C6-C7-N8-C9 -16°	0.0
2	C1-C2-N4-C5 179°; C2-N4-C5-C6 1°; C6-C7-N8-C9 20°	0.1
3	C1-C2-N4-C5 0°; C2-N4-C5-C6 -180°; C6-C7-N8-C9 18°	12.8
4	C1-C2-N4-C5 -1°; C2-N4-C5-C6 1°; C6-C7-N8-C9 18°	13.3
5	C1-C2-N4-C5 -178°; C2-N4-C5-C6 176°; C6-C7-N8-C9 -154°	31.6

CC(=O)OC[C@@H](S)C(=O)NCS:

conformer	shape	ΔE (kJ/mol)
1	C1-C2-O4-C5 -177°; C2-O4-C5-C6 -65°; O4-C5-C6-S7 -166°; C5-C6-S7-H19 77°; C5-C6-C8-O9 -70°	0.0
2	C1-C2-O4-C5 171°; C2-O4-C5-C6 -94°; O4-C5-C6-S7 -65°; C5-C6-S7-H19 78°; C5-C6-C8-O9 -80°	8.6
3	C1-C2-O4-C5 178°; C2-O4-C5-C6 76°; O4-C5-C6-S7 89°; C5-C6-S7-H19 105°; C5-C6-C8-O9 -111°; hydrogen bond N10-H···O3 2.17 Å	10.4
4	C1-C2-O4-C5 177°; C2-O4-C5-C6 78°; O4-C5-C6-S7 60°; C5-C6-S7-H19 -66°; C5-C6-C8-O9 2°	13.4
5	C1-C2-O4-C5 -178°; C2-O4-C5-C6 -177°; O4-C5-C6-S7 64°; C5-C6-S7-H19 -38°; C5-C6-C8-O9 89°	16.4

C#C[C@@H]1[C@@H](F)[C@@H](O)[C@H]2CCC[C@@H](CCO)[C@@H]12:

conformer	shape	ΔE (kJ/mol)
1	C4-C6-O7-H21 42°; C11-C12-C13-C14 -167°; C12-C13-C14-O15 -175°; C13-C14-O15-H34 65°; C6 on C8 equatorial; C13 on C12 equatorial; C3 on C16 axial	0.0
2	C4-C6-O7-H21 41°; C11-C12-C13-C14 -167°; C12-C13-C14-O15 177°; C13-C14-O15-H34 178°; C6 on C8 equatorial; C13 on C12 equatorial; C3 on C16 axial	2.6
3	C4-C6-O7-H21 42°; C11-C12-C13-C14 -62°; C12-C13-C14-O15 -61°; C13-C14-O15-H34 69°; C6 on C8 equatorial; C13 on C12 equatorial; C3 on C16 axial	4.0
4	C4-C6-O7-H21 41°; C11-C12-C13-C14 -66°; C12-C13-C14-O15 -178°; C13-C14-O15-H34 56°; C6 on C8 equatorial; C13 on C12 equatorial; C3 on C16 axial	4.3
5	C4-C6-O7-H21 42°; C11-C12-C13-C14 44°; C12-C13-C14-O15 177°; C13-C14-O15-H34 58°; C6 on C8 equatorial; C13 on C12 equatorial; C3 on C16 axial	12.5